## Calculated conformers (gas phase, atoms numbered as in the SMILES, hydrogens last, ±0.4 kJ/mol)

### OCC[C@@H]1N[C@@H]2CCCCC[C@H]2CCC[C@@H]1S

conformer	shape	energy above the lowest (kJ/mol)
1	H18-O1-C2-C3 -41°; O1-C2-C3-C4 70°; C2-C3-C4-N5 -62°; C15-C16-S17-H44 153°; hydrogen bond O1-H···N5 1.94 Å	0.00
2	H18-O1-C2-C3 -64°; O1-C2-C3-C4 -56°; C2-C3-C4-N5 -69°; C15-C16-S17-H44 -80°	4.55
3	H18-O1-C2-C3 57°; O1-C2-C3-C4 176°; C2-C3-C4-N5 -77°; C15-C16-S17-H44 -81°	9.02
4	H18-O1-C2-C3 -60°; O1-C2-C3-C4 173°; C2-C3-C4-N5 177°; C15-C16-S17-H44 -80°	9.34
5	H18-O1-C2-C3 -65°; O1-C2-C3-C4 177°; C2-C3-C4-N5 -69°; C15-C16-S17-H44 173°	12.03

### OCC[C@@H]1N[C@@H]2CCCCC[C@H]2CCC[C@H]1S

conformer	shape	energy above the lowest (kJ/mol)
1	H18-O1-C2-C3 49°; O1-C2-C3-C4 -58°; C2-C3-C4-N5 68°; C15-C16-S17-H44 58°; hydrogen bond O1-H···N5 2.12 Å	0.00
2	H18-O1-C2-C3 72°; O1-C2-C3-C4 76°; C2-C3-C4-N5 -64°; C15-C16-S17-H44 56°; hydrogen bond N5-H···O1 2.10 Å	0.90
3	H18-O1-C2-C3 177°; O1-C2-C3-C4 174°; C2-C3-C4-N5 -74°; C15-C16-S17-H44 66°	1.98
4	H18-O1-C2-C3 62°; O1-C2-C3-C4 174°; C2-C3-C4-N5 -72°; C15-C16-S17-H44 -155°	4.49
5	H18-O1-C2-C3 -174°; O1-C2-C3-C4 -59°; C2-C3-C4-N5 -69°; C15-C16-S17-H44 -58°	5.82

### OCC[C@@H]1N[C@@H]2NCC[C@@H]2C[C@@]1(Cl)C(F)(F)F

conformer	shape	energy above the lowest (kJ/mol)
1	H18-O1-C2-C3 -50°; O1-C2-C3-C4 73°; C2-C3-C4-N5 -59°; C11-C12-C14-F15 -47°; C3 on C4 equatorial; N7 on C6 equatorial; C9 on C10 axial; Cl13 on C12 axial; C14 on C12 equatorial; hydrogen bond O1-H···N5 2.00 Å	0.00
2	H18-O1-C2-C3 -38°; O1-C2-C3-C4 68°; C2-C3-C4-N5 -67°; C11-C12-C14-F15 -59°; hydrogen bond O1-H···N5 1.97 Å	2.59
3	H18-O1-C2-C3 73°; O1-C2-C3-C4 -45°; C2-C3-C4-N5 -38°; C11-C12-C14-F15 -169°; C3 on C4 equatorial; N7 on C6 equatorial; C9 on C10 axial; Cl13 on C12 axial; C14 on C12 equatorial; hydrogen bond O1-H···N5 2.24 Å	5.88
4	H18-O1-C2-C3 -180°; O1-C2-C3-C4 62°; C2-C3-C4-N5 -82°; C11-C12-C14-F15 -60°; hydrogen bond N5-H···O1 2.12 Å	13.45
5	H18-O1-C2-C3 -173°; O1-C2-C3-C4 -170°; C2-C3-C4-N5 -55°; C11-C12-C14-F15 -168°; C3 on C4 equatorial; N7 on C6 equatorial; C9 on C10 axial; Cl13 on C12 axial; C14 on C12 equatorial	15.50

### OCC[C@@H]1N[C@@H]2NCC[C@H]2C[C@@]1(Cl)C(F)(F)F

conformer	shape	energy above the lowest (kJ/mol)
1	H18-O1-C2-C3 -48°; O1-C2-C3-C4 71°; C2-C3-C4-N5 -62°; C11-C12-C14-F15 -168°; C3 on C4 equatorial; N7 on C6 equatorial; C9 on C10 equatorial; Cl13 on C12 axial; C14 on C12 equatorial; hydrogen bond O1-H···N5 1.99 Å	0.00
2	H18-O1-C2-C3 174°; O1-C2-C3-C4 -63°; C2-C3-C4-N5 -63°; C11-C12-C14-F15 -47°; C3 on C4 equatorial; N7 on C6 equatorial; C9 on C10 equatorial; Cl13 on C12 axial; C14 on C12 equatorial	9.30
3	H18-O1-C2-C3 -54°; O1-C2-C3-C4 72°; C2-C3-C4-N5 -60°; C11-C12-C14-F15 -168°; C3 on C4 equatorial; N7 on C6 equatorial; C9 on C10 equatorial; Cl13 on C12 axial; C14 on C12 equatorial; hydrogen bond O1-H···N5 2.03 Å	12.22
4	H18-O1-C2-C3 61°; O1-C2-C3-C4 -178°; C2-C3-C4-N5 -59°; C11-C12-C14-F15 -46°; C3 on C4 equatorial; N7 on C6 equatorial; C9 on C10 equatorial; Cl13 on C12 axial; C14 on C12 equatorial	14.51
5	H18-O1-C2-C3 52°; O1-C2-C3-C4 55°; C2-C3-C4-N5 -121°; C11-C12-C14-F15 -51°; C3 on C4 equatorial; N7 on C6 equatorial; C9 on C10 equatorial; Cl13 on C12 axial; C14 on C12 equatorial	16.06

### OCC[C@@H]1[C@@H]2C[C@@H](F)S[C@@H]2N[C@@H]1CCO

conformer	shape	energy above the lowest (kJ/mol)
1	H16-O1-C2-C3 -65°; O1-C2-C3-C4 -177°; C2-C3-C4-C5 -68°; N11-C12-C13-C14 63°; C12-C13-C14-O15 -66°; hydrogen bond O15-H···N11 2.06 Å	0.00
2	H16-O1-C2-C3 -62°; O1-C2-C3-C4 -179°; C2-C3-C4-C5 -175°; N11-C12-C13-C14 78°; C12-C13-C14-O15 -61°; hydrogen bond N11-H···O15 2.19 Å	3.85
3	H16-O1-C2-C3 75°; O1-C2-C3-C4 -64°; C2-C3-C4-C5 -61°; N11-C12-C13-C14 61°; C12-C13-C14-O15 177°	10.15
4	H16-O1-C2-C3 179°; O1-C2-C3-C4 -177°; C2-C3-C4-C5 -165°; N11-C12-C13-C14 67°; C12-C13-C14-O15 67°	10.90
5	H16-O1-C2-C3 -78°; O1-C2-C3-C4 -57°; C2-C3-C4-C5 -153°; N11-C12-C13-C14 64°; C12-C13-C14-O15 178°	13.46

### OCC[C@@H]1NC[C@@H](S)CO1

conformer	shape	energy above the lowest (kJ/mol)
1	H11-O1-C2-C3 -51°; O1-C2-C3-C4 69°; C2-C3-C4-N5 -63°; C6-C7-S8-H21 -65°; C3 on C4 equatorial; S8 on C7 equatorial; hydrogen bond O1-H···N5 2.06 Å	0.00
2	H11-O1-C2-C3 -63°; O1-C2-C3-C4 -66°; C2-C3-C4-N5 67°; C6-C7-S8-H21 59°; C3 on C4 equatorial; S8 on C7 equatorial; hydrogen bond N5-H···O1 2.16 Å	3.48
3	H11-O1-C2-C3 -175°; O1-C2-C3-C4 62°; C2-C3-C4-N5 -176°; C6-C7-S8-H21 60°; C3 on C4 equatorial; S8 on C7 equatorial	4.54
4	H11-O1-C2-C3 174°; O1-C2-C3-C4 -65°; C2-C3-C4-N5 -65°; C6-C7-S8-H21 -63°; C3 on C4 equatorial; S8 on C7 equatorial	10.95
5	H11-O1-C2-C3 176°; O1-C2-C3-C4 175°; C2-C3-C4-N5 -177°; C6-C7-S8-H21 -65°; C3 on C4 equatorial; S8 on C7 equatorial	12.84